Bond lengths and angles of OCC[C@H](F)CC(F)(F)F (calculated, isolated molecules, atoms numbered as in the SMILES, hydrogens last)

bond: length (Å)
O1-C2: 1.422
C2-C3: 1.513
C3-C4: 1.511
C4-F5: 1.399
C4-C6: 1.519
C6-C7: 1.504
C7-F8: 1.340
C7-F9: 1.339
C7-F10: 1.338
O1-H11: 0.958
C2-H12: 1.092
C2-H13: 1.092
C3-H14: 1.092
C3-H15: 1.089
C4-H16: 1.089
C6-H17: 1.089
C6-H18: 1.088

angle: value (degrees)
O1-C2-C3: 107.3
C2-C3-C4: 111.9
C3-C4-F5: 108.0
C3-C4-C6: 115.2
F5-C4-C6: 105.5
C4-C6-C7: 114.8
C6-C7-F8: 112.8
C6-C7-F9: 112.0
C6-C7-F10: 110.7
F8-C7-F9: 107.0
F8-C7-F10: 106.8
F9-C7-F10: 107.3